Torsional energies, computed (isolated molecules, the rest relaxed at each angle, atoms numbered as in the SMILES, hydrogens last, from a machine-learned potential, ±0.4 kJ/mol)

**C1=CC[C@@H](c2ccncc2)CC1**

C3-C4-C5-C6 angle (degrees)  relative energy (kJ/mol)
-120                         0.0
-60                          3.2
0                            4.4
60                           0.0
120                          3.3
180                          4.5

**CC(=S)S**

C1-C2-S4-H8 angle (degrees)  relative energy (kJ/mol)
-120                         31.1
-60                          28.2
0                            3.5
60                           28.2
120                          31.1
180                          0.0

**C[SiH2]c1ccc([N+](=O)[O-])cc1**

C1-Si2-C3-C4 angle (degrees)  relative energy (kJ/mol)
-120                          0.1
-60                           0.1
0                             0.6
60                            0.1
120                           0.1
180                           0.6

**COCn1ccc(=O)cc1**

C1-O2-C3-N4 angle (degrees)  relative energy (kJ/mol)
-120                         14.4
-60                          0.0
0                            22.2
60                           0.0
120                          14.4
180                          7.0

**C/C=C/[N+](=O)[O-]**

C2-C3-N4-O5 angle (degrees)  relative energy (kJ/mol)
-120                         15.7
-60                          15.8
0                            0.0
60                           15.8
120                          15.7
180                          0.0

**O=C/C=C/c1ccc(F)cc1**

O1-C2-C3-C4 angle (degrees)  relative energy (kJ/mol)
-120                         25.0
-60                          25.8
0                            8.0
60                           25.8
120                          25.0
180                          0.0